Proton affinities of C#CN1CCOC(C)C1, calculated (gas phase, 298.15 K, ±0.02 eV)

ion formed,atom,proton affinity (eV)
C#C[NH+]1CCOC(C)C1,N,9.036
C#CN1CC[OH+]C(C)C1,O,8.429